Isomers (calculated, gas phase, 298.15 K, ±1.1 kJ/mol)

**C12H13N3OS**

isomer: enthalpy above the lowest of these (kJ/mol)
O[C@H](c1ccn[nH]1)[C@@H]1CSCc2cnccc21: 9.0
O[C@H](c1ccn[nH]1)[C@H]1CSCc2cnccc21: 0.0

**C3H7ClSi**

[SiH3]C/C=C\Cl: 147.1
[SiH3]/C=C/CCl: 154.6
C=CC[SiH2]Cl: 0.0
C=C[SiH2]CCl: 137.7